Bond lengths and angles (calculated, isolated molecules, atoms numbered as in the SMILES, hydrogens last):

NNC1(C(=O)Nc2ccccc2)CCCC1:

| bond | length (Å) |
| --- | --- |
| N1-N2 | 1.433 |
| N2-C3 | 1.458 |
| C3-C4 | 1.536 |
| C4=O5 | 1.222 |
| C4-N6 | 1.361 |
| N6-C7 | 1.407 |
| C7:C8 | 1.397 |
| C8:C9 | 1.386 |
| C9:C10 | 1.391 |
| C10:C11 | 1.389 |
| C11:C12 | 1.392 |
| C3-C13 | 1.529 |
| C13-C14 | 1.530 |
| C14-C15 | 1.543 |
| C15-C16 | 1.544 |
| C16-C3 | 1.537 |
| C12:C7 | 1.395 |

| angle | value (degrees) |
| --- | --- |
| N1-N2-C3 | 109.8 |
| N2-C3-C4 | 109.1 |
| N2-C3-C13 | 108.9 |
| N2-C3-C16 | 107.2 |
| C4-C3-C13 | 118.1 |
| C4-C3-C16 | 110.5 |
| C13-C3-C16 | 102.5 |
| C3-C4-O5 | 119.8 |
| C3-C4-N6 | 116.4 |
| O5-C4-N6 | 123.8 |
| C4-N6-C7 | 129.0 |
| N6-C7-C8 | 116.7 |
| N6-C7-C12 | 123.6 |
| C8-C7-C12 | 119.7 |

NN[C@]1(C(=O)O[C@H](O)[N+](=O)[O-])CCC[C@H](N)C1:

| bond | length (Å) |
| --- | --- |
| N1-N2 | 1.430 |
| N2-C3 | 1.460 |
| C3-C4 | 1.527 |
| C4=O5 | 1.201 |
| C4-O6 | 1.367 |
| O6-C7 | 1.407 |
| C7-O8 | 1.349 |
| C7-N9 | 1.524 |
| N9=O10 | 1.221 |
| N9-O11 | 1.213 |
| C3-C12 | 1.539 |
| C12-C13 | 1.525 |
| C13-C14 | 1.523 |
| C14-C15 | 1.526 |
| C15-N16 | 1.464 |
| C15-C17 | 1.536 |
| C17-C3 | 1.534 |

| angle | value (degrees) |
| --- | --- |
| N1-N2-C3 | 111.0 |
| N2-C3-C4 | 108.8 |
| N2-C3-C12 | 107.7 |
| N2-C3-C17 | 111.4 |
| C4-C3-C12 | 106.4 |
| C4-C3-C17 | 111.7 |
| C12-C3-C17 | 110.8 |
| C3-C4-O5 | 125.0 |
| C3-C4-O6 | 112.5 |
| O5-C4-O6 | 122.5 |
| C4-O6-C7 | 115.5 |
| O6-C7-O8 | 113.4 |
| O6-C7-N9 | 101.8 |
| O8-C7-N9 | 110.2 |

NN[C@]1(C(=O)O[C@H](O)[N+](=O)[O-])CCC[C@@H](N)C1:

| bond | length (Å) |
| --- | --- |
| N1-N2 | 1.428 |
| N2-C3 | 1.458 |
| C3-C4 | 1.522 |
| C4=O5 | 1.203 |
| C4-O6 | 1.367 |
| O6-C7 | 1.405 |
| C7-O8 | 1.345 |
| C7-N9 | 1.551 |
| N9=O10 | 1.218 |
| N9-O11 | 1.212 |
| C3-C12 | 1.528 |
| C12-C13 | 1.523 |
| C13-C14 | 1.525 |
| C14-C15 | 1.526 |
| C15-N16 | 1.460 |
| C15-C17 | 1.524 |
| C17-C3 | 1.536 |

| angle | value (degrees) |
| --- | --- |
| N1-N2-C3 | 110.7 |
| N2-C3-C4 | 111.6 |
| N2-C3-C12 | 110.3 |
| N2-C3-C17 | 108.3 |
| C4-C3-C12 | 109.2 |
| C4-C3-C17 | 106.4 |
| C12-C3-C17 | 110.9 |
| C3-C4-O5 | 127.0 |
| C3-C4-O6 | 111.5 |
| O5-C4-O6 | 121.5 |
| C4-O6-C7 | 115.3 |
| O6-C7-O8 | 116.0 |
| O6-C7-N9 | 107.4 |
| O8-C7-N9 | 111.4 |